Calculated geometry (isolated molecules, Å, at the energy minimum)

32
C9H13BClN3O5
C 0.479 -0.160 -3.424
H 3.726 -1.865 -1.685
H -3.858 -0.277 2.319
O 3.040 -1.422 -2.190
H 2.039 -2.972 0.532
C 1.523 -2.158 1.029
H -2.256 2.189 -0.031
H -2.467 2.719 2.884
H -0.201 -0.297 1.889
C 0.801 -1.172 0.220
O -3.229 -0.064 1.626
N 1.840 -2.119 -1.765
C -1.632 1.711 0.730
C -0.066 -0.250 0.815
O 2.271 -3.093 2.871
H 1.526 -0.248 -3.694
C -0.572 0.693 -1.326
B -2.648 1.144 1.821
C 0.963 -1.157 -1.167
O -0.178 3.528 0.331
H 0.063 0.751 -3.841
H -1.095 1.427 -1.927
H 2.217 -2.900 3.809
O -2.962 1.892 2.912
H -0.121 2.386 1.893
H 1.435 -2.433 -2.640
N 1.540 -2.046 2.302
H -0.457 4.433 0.485
N -0.879 2.807 1.361
Cl -0.366 -1.523 -4.252
C 0.277 -0.214 -1.944
C -0.752 0.687 0.058
SMILES: O/N=C/c1cc([C@H](NO)B(O)O)cc(CCl)c1NO